## Calculated reaction energies (isolated molecules, 298.15 K, ±0.02 eV)

reaction: ΔH (eV) | ΔG (eV)
CCC=N + hydrogen, [H][H] = CCCN: -0.970 | -0.609
CC=NC(=O)C[SiH3] + chlorine, ClCl = CC=NC(=O)C([SiH3])Cl + hydrogen chloride, Cl: -1.044 | -1.016
N=CCF + chlorine, ClCl = N=CC(F)Cl + hydrogen chloride, Cl: -1.272 | -1.262
C=NCS(C)(=O)=O + chlorine, ClCl = C=NC(Cl)S(C)(=O)=O + hydrogen chloride, Cl: -1.148 | -1.109
C=Cc1ncn(CO)n1 + hydrogen bromide, Br = OCn1cnc(CCBr)n1: -0.655 | -0.190
CSc1nc(C#N)cs1 + chlorine, ClCl = CSc1nc(C#N)c(Cl)s1 + hydrogen chloride, Cl: -1.012 | -0.994
CC(C)(Cl)CC(N)=O + chlorine, ClCl = CC(Cl)(CCl)CC(N)=O + hydrogen chloride, Cl: -1.174 | -1.156
C=CN(C)CBr + ammonia, N = C=CN(C)CN + hydrogen bromide, Br: 0.261 | 0.295